# Dissociation curves (computed, gas phase, molecules kept rigid in the shapes that they have in contact, zero with the same shapes far apart, ±0.4 kJ/mol)

## C/N=N/CCCl and toluene (Cc1ccccc1), Cl···C

distance (Å): energy (kJ/mol)
3.30: -13
3.50: -22
3.70: -24
3.90: -23
4.10: -20
4.40: -16
4.70: -12
5.20: -7
5.70: -5
6.70: -2
7.70: -1
9.70: 0

## methylphosphine (CP) and ethylene glycol (OCCO), P···H

2.12: -10
2.32: -18
2.52: -20
2.72: -19
2.92: -17
3.22: -13
3.52: -10
4.02: -6
4.52: -4
5.52: -2
6.52: -1
8.52: 0

## ethylene oxide (C1CO1) and dimethyl sulfone (CS(C)(=O)=O), O···S

3.12: -17
3.32: -28
3.52: -31
3.72: -30
3.92: -26
4.22: -21
4.52: -16
5.02: -10
5.52: -7
6.52: -3
7.52: -2
9.52: -1

## CNC(=O)NF and methanethiol (CS), H···S

2.08: -13
2.28: -24
2.48: -26
2.68: -25
2.88: -22
3.18: -17
3.48: -12
3.98: -7
4.48: -4
5.48: -2
6.48: -1
8.48: 0

## CB(C)CF and acetylene (C#C), B···C

2.88: -8
3.08: -14
3.28: -15
3.48: -14
3.68: -13
3.98: -10
4.28: -8
4.78: -5
5.28: -3
6.28: -1
7.28: -1
9.28: 0

## C=C(O)CO and acetaldehyde (CC=O), H···O

1.48: -15
1.68: -36
1.88: -40
2.08: -38
2.28: -33
2.58: -25
2.88: -19
3.38: -12
3.88: -8
4.88: -4
5.88: -2
7.88: -1